**Geometry of C1C[C@@H]2CCSCC[C@H]2N1, C8H15NS, calculated (gas phase, Å, at the energy minimum)**

25
C1C[C@@H]2CCSCC[C@H]2N1 C8H15NS
H 0.3748 -1.1100 1.9682
H 0.2400 2.7974 -0.1464
N -0.4181 2.0411 -0.0102
C -0.7848 -0.2507 0.3752
H -2.6202 0.7322 1.0244
H -1.6314 0.1580 2.3662
C 0.3846 0.5357 -1.7751
H 1.1154 -3.1566 0.5475
S 0.5883 -2.2865 -1.5765
C -0.8842 1.9547 1.3695
C 0.1955 0.7421 -0.2815
C 0.9577 -2.1399 0.1899
H 0.8829 1.4166 -2.1927
H 1.2726 -0.7784 -3.2299
H -1.4457 -0.6309 -0.4031
H -0.8738 -2.1601 1.3257
H 1.1734 0.6579 0.2245
H -1.5387 2.7890 1.6145
H -0.6011 0.4763 -2.2387
C -0.1040 -1.4403 1.0406
C 1.2144 -0.6852 -2.1458
H 1.9173 -1.6267 0.2636
C -1.5973 0.6061 1.3735
H -0.0542 1.9431 2.0908
H 2.2365 -0.5849 -1.7742

Rotational constants (GHz): 2.098, 0.872, 0.680